Reaction enthalpies from bond strengths, calculated (gas phase, 298.15 K, bond dissociation enthalpies in kcal/mol, ±0.6 kcal/mol)

C#CCc1cccc(OP(=O)(O)O)c1 + [H][H] -> C#CCc1ccccc1 + O=P(O)(O)O; broken C-O in C#CCc1cccc(OP(=O)(O)O)c1 106.4, H-H in [H][H] 104.1; formed C-H in C#CCc1ccccc1 112.0, O-H in O=P(O)(O)O 114.7; ΔH 210.5 - 226.7 = -16.2 kcal/mol